## Tautomers, calculated (isolated molecules, 298.15 K, ±0.4 kcal/mol)

| tautomer A | tautomer B | ΔH (A to B) (kcal/mol) | ΔG (A to B) (kcal/mol) |
| --- | --- | --- | --- |
| C=C(O)C(C)(C)C | CC(=O)C(C)(C)C | -11.1 | -11.9 |
| N#CCNC(O)=C(N)O | N#CCNC(=O)C(N)O | -26.4 | -26.1 |
| N#CCN=C(O)C(N)O | N#CCNC(=O)C(N)O | -11.6 | -12.0 |
| N#CCNC(O)C(=N)O | N#CCNC(=O)C(N)O | -13.0 | -13.6 |
| N#CCNC(O)C(N)=O | N#CCNC(=O)C(N)O | -0.2 | -0.2 |
| CC(=O)CC(F)F | C=C(O)CC(F)F | 10.8 | 11.3 |
| CC(O)=CC(F)F | C=C(O)CC(F)F | 1.2 | 1.1 |
| O=CC1CC(=O)C(O)O1 | O=CC1CC(O)C(=O)O1 | -13.2 | -13.2 |
| O=CC1CC(O)=C(O)O1 | O=CC1CC(O)C(=O)O1 | -25.9 | -25.3 |
| OC=C1CC(O)=C(O)O1 | O=CC1CC(O)C(=O)O1 | -31.9 | -31.7 |
| OC=C1C=C(O)C(O)O1 | O=CC1CC(O)C(=O)O1 | -21.1 | -21.4 |
| OC(=S)C1CCCN1 | O=C(S)C1CCCN1 | -2.6 | -3.6 |
| OC(S)=C1CCCN1 | O=C(S)C1CCCN1 | -11.0 | -10.9 |
| OC=C(F)CO | O=CC(F)CO | -6.9 | -6.7 |